Conformers of O=CC[C@H](Cl)CF, computed (gas phase, atoms numbered as in the SMILES, hydrogens last, machine-learned potential, ±0.4 kJ/mol):

| conformer | shape | ΔE (kJ/mol) |
| --- | --- | --- |
| 1 | O1-C2-C3-C4 5°; C2-C3-C4-Cl5 -168°; C3-C4-C6-F7 52° | 0.0 |
| 2 | O1-C2-C3-C4 -13°; C2-C3-C4-Cl5 -74°; C3-C4-C6-F7 -62° | 0.6 |
| 3 | O1-C2-C3-C4 1°; C2-C3-C4-Cl5 -166°; C3-C4-C6-F7 -176° | 4.5 |
| 4 | O1-C2-C3-C4 6°; C2-C3-C4-Cl5 64°; C3-C4-C6-F7 -58° | 5.7 |
| 5 | O1-C2-C3-C4 -112°; C2-C3-C4-Cl5 -64°; C3-C4-C6-F7 -62° | 6.3 |